# Effects of one substituent, computed (gas phase, 298.15 K, from a machine-learned potential, ±0.6 kcal/mol)

## Bond dissociation enthalpy

substituent: molecule; product; bond dissociation enthalpy (kcal/mol)
acetyl: CC(=O)CC(CO)c1ccncc1; CC(=O)[CH]C(CO)c1ccncc1 + [H]; 92.0
hydroxy: OCC(CO)c1ccncc1; O[CH]C(CO)c1ccncc1 + [H]; 94.6
nitro: O=[N+]([O-])CC(CO)c1ccncc1; O=[N+]([O-])[CH]C(CO)c1ccncc1 + [H]; 98.0
chloromethyl: OCC(CCCl)c1ccncc1; OCC([CH]CCl)c1ccncc1 + [H]; 98.5
carboxymethyl: O=C(O)CCC(CO)c1ccncc1; O=C(O)C[CH]C(CO)c1ccncc1 + [H]; 99.0
methylsulfonyl: CS(=O)(=O)CC(CO)c1ccncc1; CS(=O)(=O)[CH]C(CO)c1ccncc1 + [H]; 101.0
H: CC(CO)c1ccncc1; [CH2]C(CO)c1ccncc1 + [H]; 101.5

## Imine formation with methylamine with CN

substituent: molecule; product; reaction enthalpy (kcal/mol)
methylsulfonyl: CS(=O)(=O)CC(=O)CC(=O)O; CN=C(CC(=O)O)CS(C)(=O)=O + O; -4.1
vinyl: C=CCC(=O)CC(=O)O; C=CCC(CC(=O)O)=NC + O; -3.8
benzyl: O=C(O)CC(=O)CCc1ccccc1; CN=C(CCc1ccccc1)CC(=O)O + O; -3.5
H: CC(=O)CC(=O)O; CN=C(C)CC(=O)O + O; -3.4
carbamoyl: NC(=O)CC(=O)CC(=O)O; CN=C(CC(N)=O)CC(=O)O + O; -3.0
nitro: O=C(O)CC(=O)C[N+](=O)[O-]; CN=C(CC(=O)O)C[N+](=O)[O-] + O; -3.0
cyclopropyl: O=C(O)CC(=O)CC1CC1; CN=C(CC(=O)O)CC1CC1 + O; -2.9
bromo: O=C(O)CC(=O)CBr; CN=C(CBr)CC(=O)O + O; -2.8
isopropyl: CC(C)CC(=O)CC(=O)O; CN=C(CC(=O)O)CC(C)C + O; -2.7
tert-butyl: CC(C)(C)CC(=O)CC(=O)O; CN=C(CC(=O)O)CC(C)(C)C + O; -2.7
ethyl: CCCC(=O)CC(=O)O; CCCC(CC(=O)O)=NC + O; -2.6
trifluoromethyl: O=C(O)CC(=O)CC(F)(F)F; CN=C(CC(=O)O)CC(F)(F)F + O; -2.5
hydroxy: O=C(O)CC(=O)CO; CN=C(CO)CC(=O)O + O; -2.5
phenyl: O=C(O)CC(=O)Cc1ccccc1; CN=C(CC(=O)O)Cc1ccccc1 + O; -2.5
acetamido: CC(=O)NCC(=O)CC(=O)O; CN=C(CNC(C)=O)CC(=O)O + O; -2.3
methyl: CCC(=O)CC(=O)O; CCC(CC(=O)O)=NC + O; -2.3
aminomethyl: NCCC(=O)CC(=O)O; CN=C(CCN)CC(=O)O + O; -2.2
mercapto: O=C(O)CC(=O)CS; CN=C(CS)CC(=O)O + O; -2.2
methylthio: CSCC(=O)CC(=O)O; CN=C(CSC)CC(=O)O + O; -2.2
cyano: N#CCC(=O)CC(=O)O; CN=C(CC#N)CC(=O)O + O; -2.2
ethynyl: C#CCC(=O)CC(=O)O; C#CCC(CC(=O)O)=NC + O; -2.2
chloro: O=C(O)CC(=O)CCl; CN=C(CCl)CC(=O)O + O; -2.1
2-thienyl: O=C(O)CC(=O)Cc1cccs1; CN=C(CC(=O)O)Cc1cccs1 + O; -2.1
diazomethyl: [N-]=[N+]=CCC(=O)CC(=O)O; CN=C(CC=[N+]=[N-])CC(=O)O + O; -2.1
carboxy: O=C(O)CC(=O)CC(=O)O; CN=C(CC(=O)O)CC(=O)O + O; -2.0
fluoro: O=C(O)CC(=O)CF; CN=C(CF)CC(=O)O + O; -1.9
dimethylamino: CN(C)CC(=O)CC(=O)O; CN=C(CC(=O)O)CN(C)C + O; -1.8
methoxycarbonyl: COC(=O)CC(=O)CC(=O)O; CN=C(CC(=O)O)CC(=O)OC + O; -1.8
acetoxy: CC(=O)OCC(=O)CC(=O)O; CN=C(COC(C)=O)CC(=O)O + O; -1.8
methoxy: COCC(=O)CC(=O)O; CN=C(COC)CC(=O)O + O; -1.6
amino: NCC(=O)CC(=O)O; CN=C(CN)CC(=O)O + O; -1.3
hydroxymethyl: O=C(O)CC(=O)CCO; CN=C(CCO)CC(=O)O + O; -1.3

## Proton affinity

substituent: molecule; product; proton affinity (kcal/mol)
cyano: C=COC(C#N)C=C; C=C[OH+]C(C#N)C=C; 175.6
nitro: C=COC(C=C)[N+](=O)[O-]; C=C[OH+]C(C=C)[N+](=O)[O-]; 178.7
trifluoromethyl: C=COC(C=C)C(F)(F)F; C=C[OH+]C(C=C)C(F)(F)F; 178.9
chloro: C=COC(Cl)C=C; C=C[OH+]C(Cl)C=C; 180.0
bromo: C=COC(Br)C=C; C=C[OH+]C(Br)C=C; 180.2
fluoro: C=COC(F)C=C; C=C[OH+]C(F)C=C; 180.6
trifluoromethoxy: C=COC(C=C)OC(F)(F)F; C=C[OH+]C(C=C)OC(F)(F)F; 182.7
difluoromethyl: C=COC(C=C)C(F)F; C=C[OH+]C(C=C)C(F)F; 183.4
cyanomethyl: C=COC(C=C)CC#N; C=C[OH+]C(C=C)CC#N; 185.8
methylsulfonyl: C=COC(C=C)S(C)(=O)=O; C=C[OH+]C(C=C)S(C)(=O)=O; 186.3
4-nitrophenyl: C=COC(C=C)c1ccc([N+](=O)[O-])cc1; C=C[OH+]C(C=C)c1ccc([N+](=O)[O-])cc1; 186.7
H: C=CCOC=C; C=CC[OH+]C=C; 187.3
4-cyanophenyl: C=COC(C=C)c1ccc(C#N)cc1; C=C[OH+]C(C=C)c1ccc(C#N)cc1; 187.6
silyl: C=COC([SiH3])C=C; C=C[OH+]C([SiH3])C=C; 188.7
ethynyl: C#CC(C=C)OC=C; C#CC(C=C)[OH+]C=C; 188.8
4-pyridyl: C=COC(C=C)c1ccncc1; C=C[OH+]C(C=C)c1ccncc1; 188.8
4-(trifluoromethyl)phenyl: C=COC(C=C)c1ccc(C(F)(F)F)cc1; C=C[OH+]C(C=C)c1ccc(C(F)(F)F)cc1; 189.9
fluoromethyl: C=COC(C=C)CF; C=C[OH+]C(C=C)CF; 190.0
formyl: C=COC(C=C)C=O; C=C[OH+]C(C=C)C=O; 190.0
methyl: C=COC(C)C=C; C=C[OH+]C(C)C=C; 191.6
chloromethyl: C=COC(C=C)CCl; C=C[OH+]C(C=C)CCl; 191.7
carboxy: C=COC(C=C)C(=O)O; C=C[OH+]C(C=C)C(=O)O; 192.0
ethyl: C=COC(C=C)CC; C=C[OH+]C(C=C)CC; 192.5
isopropyl: C=COC(C=C)C(C)C; C=C[OH+]C(C=C)C(C)C; 193.0
trimethylsilyl: C=COC(C=C)[Si](C)(C)C; C=C[OH+]C(C=C)[Si](C)(C)C; 193.2
dimethylphosphino: C=COC(C=C)P(C)C; C=C[OH+]C(C=C)P(C)C; 193.2
propynyl: C=COC(C#CC)C=C; C=C[OH+]C(C#CC)C=C; 193.4
isopropenyl: C=COC(C=C)C(=C)C; C=C[OH+]C(C=C)C(=C)C; 193.6
vinyl: C=COC(C=C)C=C; C=C[OH+]C(C=C)C=C; 193.7
tert-butyl: C=COC(C=C)C(C)(C)C; C=C[OH+]C(C=C)C(C)(C)C; 194.7
propargyl: C#CCC(C=C)OC=C; C#CCC(C=C)[OH+]C=C; 195.0
acetoxy: C=COC(C=C)OC(C)=O; C=C[OH+]C(C=C)OC(C)=O; 195.6
phenyl: C=COC(C=C)c1ccccc1; C=C[OH+]C(C=C)c1ccccc1; 195.8
acetyl: C=COC(C=C)C(C)=O; C=C[OH+]C(C=C)C(C)=O; 195.8
methoxycarbonyl: C=COC(C=C)C(=O)OC; C=C[OH+]C(C=C)C(=O)OC; 196.2
hydroxymethyl: C=COC(C=C)CO; C=C[OH+]C(C=C)CO; 196.6
benzyl: C=COC(C=C)Cc1ccccc1; C=C[OH+]C(C=C)Cc1ccccc1; 200.0
methoxymethyl: C=COC(C=C)COC; C=C[OH+]C(C=C)COC; 201.2
carboxymethyl: C=COC(C=C)CC(=O)O; C=C[OH+]C(C=C)CC(=O)O; 203.9
2-hydroxyethyl: C=COC(C=C)CCO; C=C[OH+]C(C=C)CCO; 206.7